## Conformers, computed (gas phase, atoms numbered as in the SMILES, hydrogens last, ±0.4 kJ/mol)

### C=Cc1ccc(NN)cc1NC(=O)c1ncncn1

{"conformer": "1", "shape": "C1-C2-C3-C4 -142°; C5-C6-N7-N8 160°; C6-N7-N8-H26 -35°; C9-C10-N11-C12 7°; C10-N11-C12-O13 2°; hydrogen bond N11-H···N19 2.12 Å", "energy_above_the_lowest_kj_per_mol": 0.0}
{"conformer": "2", "shape": "C1-C2-C3-C4 -37°; C5-C6-N7-N8 25°; C6-N7-N8-H26 -84°; C9-C10-N11-C12 -6°; C10-N11-C12-O13 -1°; hydrogen bond N11-H···N19 2.10 Å", "energy_above_the_lowest_kj_per_mol": 0.9}
{"conformer": "3", "shape": "C1-C2-C3-C4 36°; C5-C6-N7-N8 22°; C6-N7-N8-H26 -147°; C9-C10-N11-C12 15°; C10-N11-C12-O13 0°; hydrogen bond N11-H···N19 2.11 Å", "energy_above_the_lowest_kj_per_mol": 4.1}
{"conformer": "4", "shape": "C1-C2-C3-C4 -141°; C5-C6-N7-N8 -23°; C6-N7-N8-H26 -93°; C9-C10-N11-C12 3°; C10-N11-C12-O13 2°; hydrogen bond N11-H···N15 2.11 Å", "energy_above_the_lowest_kj_per_mol": 5.5}

### C=Cc1ccc(O)c2c(OC)cc([C@H](N)NO)cc12

{"conformer": "1", "shape": "C1-C2-C3-C4 -38°; C5-C6-O7-H25 -180°; C8-C9-O10-C11 -180°; C12-C13-C14-N15 53°; C13-C14-N15-H31 176°", "energy_above_the_lowest_kj_per_mol": 0.0}
{"conformer": "2", "shape": "C1-C2-C3-C4 -37°; C5-C6-O7-H25 -179°; C8-C9-O10-C11 180°; C12-C13-C14-N15 68°; C13-C14-N15-H31 -60°", "energy_above_the_lowest_kj_per_mol": 0.3}
{"conformer": "3", "shape": "C1-C2-C3-C4 -38°; C5-C6-O7-H25 -180°; C8-C9-O10-C11 -179°; C12-C13-C14-N15 -50°; C13-C14-N15-H31 -63°", "energy_above_the_lowest_kj_per_mol": 3.0}
{"conformer": "4", "shape": "C1-C2-C3-C4 -37°; C5-C6-O7-H25 -180°; C8-C9-O10-C11 -179°; C12-C13-C14-N15 41°; C13-C14-N15-H31 178°", "energy_above_the_lowest_kj_per_mol": 5.9}
{"conformer": "5", "shape": "C1-C2-C3-C4 -37°; C5-C6-O7-H25 -180°; C8-C9-O10-C11 178°; C12-C13-C14-N15 -98°; C13-C14-N15-H31 75°", "energy_above_the_lowest_kj_per_mol": 6.3}

### C=Cc1ccc(OC(F)(F)F)cc1NO

{"conformer": "1", "shape": "C1-C2-C3-C4 -38°; C5-C6-O7-C8 89°; C6-O7-C8-F9 179°; C12-C13-N14-O15 15°; C13-N14-O15-H23 -122°", "energy_above_the_lowest_kj_per_mol": 0.0}
{"conformer": "2", "shape": "C1-C2-C3-C4 -38°; C5-C6-O7-C8 -3°; C6-O7-C8-F9 -60°; C12-C13-N14-O15 16°; C13-N14-O15-H23 -122°", "energy_above_the_lowest_kj_per_mol": 1.1}
{"conformer": "3", "shape": "C1-C2-C3-C4 -153°; C5-C6-O7-C8 8°; C6-O7-C8-F9 -65°; C12-C13-N14-O15 -26°; C13-N14-O15-H23 124°", "energy_above_the_lowest_kj_per_mol": 1.2}
{"conformer": "4", "shape": "C1-C2-C3-C4 -36°; C5-C6-O7-C8 178°; C6-O7-C8-F9 -179°; C12-C13-N14-O15 16°; C13-N14-O15-H23 -121°", "energy_above_the_lowest_kj_per_mol": 1.3}
{"conformer": "5", "shape": "C1-C2-C3-C4 -36°; C5-C6-O7-C8 177°; C6-O7-C8-F9 -179°; C12-C13-N14-O15 -29°; C13-N14-O15-H23 123°", "energy_above_the_lowest_kj_per_mol": 6.1}

### C=Cc1ccc(OC(F)(F)F)nn1

{"conformer": "1", "shape": "C1-C2-C3-C4 1°; C5-C6-O7-C8 -178°; C6-O7-C8-F9 -63°", "energy_above_the_lowest_kj_per_mol": 0.0}
{"conformer": "2", "shape": "C1-C2-C3-C4 180°; C5-C6-O7-C8 179°; C6-O7-C8-F9 62°", "energy_above_the_lowest_kj_per_mol": 1.5}
{"conformer": "3", "shape": "C1-C2-C3-C4 0°; C5-C6-O7-C8 1°; C6-O7-C8-F9 -180°", "energy_above_the_lowest_kj_per_mol": 7.2}

### C=Cc1ccc(O[C@]23CC[C@H](P(C)C)[C@@H]2NCNC3)c(CC)c1

{"conformer": "1", "shape": "C1-C2-C3-C4 178°; C5-C6-O7-C8 6°; C6-O7-C8-C9 -73°; C10-C11-P12-C13 69°; C6-C20-C21-C22 71°; O7 on C8 axial; C9 on C8 equatorial; C11 on C15 equatorial", "energy_above_the_lowest_kj_per_mol": 0.0}
{"conformer": "2", "shape": "C1-C2-C3-C4 -174°; C5-C6-O7-C8 8°; C6-O7-C8-C9 -74°; C10-C11-P12-C13 68°; C6-C20-C21-C22 73°; O7 on C8 axial; C9 on C8 equatorial; C11 on C15 equatorial", "energy_above_the_lowest_kj_per_mol": 0.0}
{"conformer": "3", "shape": "C1-C2-C3-C4 178°; C5-C6-O7-C8 17°; C6-O7-C8-C9 -80°; C10-C11-P12-C13 68°; C6-C20-C21-C22 -96°; O7 on C8 axial; C9 on C8 equatorial; C11 on C15 equatorial", "energy_above_the_lowest_kj_per_mol": 4.9}
{"conformer": "4", "shape": "C1-C2-C3-C4 -8°; C5-C6-O7-C8 10°; C6-O7-C8-C9 -74°; C10-C11-P12-C13 69°; C6-C20-C21-C22 179°; O7 on C8 axial; C9 on C8 equatorial; C11 on C15 equatorial", "energy_above_the_lowest_kj_per_mol": 6.4}
{"conformer": "5", "shape": "C1-C2-C3-C4 178°; C5-C6-O7-C8 34°; C6-O7-C8-C9 -90°; C10-C11-P12-C13 -50°; C6-C20-C21-C22 164°; O7 on C8 axial; C9 on C8 equatorial; C11 on C15 equatorial", "energy_above_the_lowest_kj_per_mol": 9.7}